Geometry and vibrations (calculated, isolated molecules, Å, at the energy minimum)

**C=C(C)COC, C5H10O**

16
C5H10O
C 0.155 -0.821 -0.823
H -0.153 2.592 -0.226
C -0.490 1.631 -0.608
H -1.967 -1.836 1.435
H 2.430 0.002 0.354
C 1.719 0.801 0.191
H -1.432 1.368 -0.128
H -0.768 -0.540 1.647
H -0.698 1.732 -1.674
O -1.078 -1.260 -0.281
H 0.012 -0.834 -1.904
H -0.229 -2.205 1.355
H 2.012 1.798 0.490
C -0.999 -1.465 1.113
H 0.953 -1.528 -0.569
C 0.534 0.563 -0.372

Vibrational wavenumbers, cm⁻¹: 69, 117, 176, 187, 267, 395, 408, 419, 575, 721, 837, 924, 950, 981, 997, 1058, 1085, 1147, 1187, 1224, 1306, 1328, 1388, 1414, 1454, 1477, 1483, 1494, 1498, 1504, 1518, 1708, 2998, 3003, 3035, 3060, 3082, 3099, 3131, 3140, 3142, 3228
Zero-point energy: 88.9 kcal/mol
Entropy at 298.15 K (vibrations below 60 cm^-1 counted as 60): 352.7 J/(mol K)
Rotational constants (GHz): 5.425, 2.492, 2.223

**C=C(C)Cc1ccccc1, C10H12**

22
C10H12
C -1.388 -0.257 -0.362
H -2.071 -1.714 2.718
C 0.408 1.177 -1.421
C -1.551 -0.433 1.125
H 3.735 0.642 -1.786
C 0.045 0.006 -0.762
H -2.199 -2.437 1.021
H -1.347 0.546 3.027
C 1.730 1.409 -1.790
H -1.753 -1.151 -0.871
H -0.189 1.079 1.797
H -2.003 0.581 -0.697
C -1.961 -1.589 1.649
H 3.113 -1.445 -0.609
H -1.861 1.604 1.705
H 0.767 -1.842 0.051
C 2.357 -0.707 -0.839
C 1.037 -0.933 -0.471
H 1.993 2.324 -2.303
C -1.218 0.761 1.968
H -0.352 1.914 -1.650
C 2.708 0.466 -1.501

Vibrational wavenumbers, cm⁻¹: 25, 60, 99, 184, 232, 307, 380, 409, 411, 459, 498, 606, 628, 709, 720, 750, 838, 848, 860, 913, 923, 938, 988, 995, 1005, 1019, 1043, 1050, 1068, 1102, 1172, 1197, 1199, 1226, 1309, 1315, 1343, 1367, 1414, 1451, 1478, 1488, 1491, 1502, 1532, 1633, 1653, 1705, 3028, 3031, 3081, 3090, 3128, 3139, 3170, 3173, 3186, 3195, 3207, 3228
Zero-point energy: 118.9 kcal/mol
Entropy at 298.15 K (vibrations below 60 cm^-1 counted as 60): 401.6 J/(mol K)
Rotational constants (GHz): 2.900, 0.821, 0.749

**C=C(C)N, C3H7N**

11
C3H7N
H -1.545 0.714 0.931
C -0.668 0.088 1.108
H -0.076 0.564 1.890
H 0.038 -2.144 -0.275
H -1.005 -0.882 1.460
C 0.140 -0.050 -0.143
H 0.987 -1.300 -1.623
H 1.006 1.127 -1.556
H 0.061 1.953 -0.464
N 0.664 1.160 -0.610
C 0.398 -1.230 -0.719

Vibrational wavenumbers, cm⁻¹: 181, 327, 412, 453, 492, 630, 742, 814, 864, 991, 1026, 1070, 1154, 1366, 1422, 1454, 1489, 1500, 1658, 1718, 3033, 3096, 3149, 3158, 3256, 3557, 3662
Zero-point energy: 61.0 kcal/mol
Entropy at 298.15 K (vibrations below 60 cm^-1 counted as 60): 291.2 J/(mol K)
Rotational constants (GHz): 9.658, 9.067, 4.841

**C=C(C)N(C)C, C5H11N**

17
C5H11N
H 2.103 -0.437 -0.261
H -1.645 2.256 -0.304
H -0.734 -0.201 2.263
H -1.092 -0.695 -2.032
N 0.078 -0.569 0.381
H 1.563 -2.017 0.329
H -1.013 1.735 1.348
H 0.893 0.469 2.045
C 1.260 -1.140 -0.240
C -0.554 0.469 -0.309
H 0.291 0.365 -2.293
H 0.662 -1.281 2.235
H 1.048 -1.457 -1.256
C 0.236 -0.378 1.805
H -1.328 1.050 -2.206
C -0.676 0.285 -1.795
C -1.090 1.547 0.289

Vibrational wavenumbers, cm⁻¹: 100, 189, 232, 255, 271, 349, 438, 463, 514, 543, 731, 762, 816, 935, 1017, 1049, 1070, 1082, 1125, 1176, 1242, 1283, 1386, 1423, 1441, 1454, 1479, 1489, 1497, 1504, 1510, 1517, 1535, 1678, 2971, 2976, 3042, 3090, 3097, 3105, 3135, 3144, 3152, 3178, 3266
Zero-point energy: 96.8 kcal/mol
Entropy at 298.15 K (vibrations below 60 cm^-1 counted as 60): 343.7 J/(mol K)
Rotational constants (GHz): 4.766, 3.390, 2.123

**C=C(C)OC, C4H8O**

13
C4H8O
H -1.640 0.051 -1.783
H -0.627 -1.375 -2.072
H -0.008 0.252 -2.405
H 0.666 -1.200 1.401
C 0.385 1.289 1.378
H 1.418 0.953 1.479
O -0.097 1.048 0.071
C 0.294 -1.292 0.394
C -0.105 -0.247 -0.339
H 0.331 2.362 1.529
C -0.626 -0.343 -1.734
H 0.243 -2.278 -0.038
H -0.233 0.781 2.120

Vibrational wavenumbers, cm⁻¹: 149, 175, 267, 321, 416, 516, 543, 735, 814, 847, 962, 1015, 1074, 1133, 1185, 1229, 1335, 1410, 1447, 1483, 1484, 1501, 1503, 1520, 1703, 3025, 3050, 3092, 3117, 3153, 3159, 3186, 3276
Zero-point energy: 71.2 kcal/mol
Entropy at 298.15 K (vibrations below 60 cm^-1 counted as 60): 315.8 J/(mol K)
Rotational constants (GHz): 9.128, 4.136, 2.951

**C=C(C)OC(C)=O, C5H8O2**

15
C5H8O2
C 0.451 -0.336 -1.127
C -0.005 -0.417 -2.552
H 0.686 -1.035 -3.114
H -1.365 -1.157 1.613
H 0.353 -1.530 1.443
C 0.133 1.682 1.465
H -0.212 -0.579 2.826
H -1.009 -0.833 -2.596
O -0.438 0.370 -0.385
H 0.229 2.533 0.808
H -0.042 0.584 -2.977
O 1.461 -0.808 -0.683
C -0.357 -0.772 1.766
C -0.168 0.482 0.987
H 0.282 1.817 2.525

Vibrational wavenumbers, cm⁻¹: 55, 75, 107, 188, 198, 336, 437, 455, 490, 604, 643, 736, 848, 890, 921, 986, 1025, 1055, 1072, 1078, 1253, 1289, 1407, 1410, 1436, 1481, 1482, 1488, 1504, 1731, 1813, 3049, 3068, 3123, 3143, 3149, 3175, 3183, 3273
Zero-point energy: 76.7 kcal/mol
Entropy at 298.15 K (vibrations below 60 cm^-1 counted as 60): 372.5 J/(mol K)
Rotational constants (GHz): 5.027, 1.825, 1.656